## Bond dissociation enthalpies of Nc1ccc(CCN=O)cc1 (computed, isolated molecules, 298.15 K, machine-learned potential, ±0.5 kcal/mol)

bond: radicals formed; bond dissociation enthalpy (kcal/mol)
C-H: Nc1[c]cc(CCN=O)cc1 + hydrogen atom, [H]; 113.1
C-H: Nc1c[c]c(CCN=O)cc1 + hydrogen atom, [H]; 112.3
C-N: amino radical, [NH2] + O=NCCc1cc[c]cc1; 104.1
C-C: Nc1cc[c]cc1 + [CH2]CN=O; 102.4
N-H: [NH]c1ccc(CCN=O)cc1 + hydrogen atom, [H]; 90.5
C-H: Nc1ccc([CH]CN=O)cc1 + hydrogen atom, [H]; 86.0
C-H: Nc1ccc(C[CH]N=O)cc1 + hydrogen atom, [H]; 69.1
C-C: [CH2]c1ccc(N)cc1 + [CH2]N=O; 47.3
C-N: [CH2]Cc1ccc(N)cc1 + [N]=O; 40.7